Bonds broken and formed, calculated (isolated molecules, 298.15 K, bond dissociation enthalpies in kJ/mol, ±2 kJ/mol)

COC(=O)CNCC(C)(C)C + CCl (chloromethane) -> CCNCC(=O)OC + CC(C)(C)Cl
Broken: C-C in COC(=O)CNCC(C)(C)C 334, C-Cl in CCl (chloromethane) 350
Formed: C-C in CCNCC(=O)OC 347, C-Cl in CC(C)(C)Cl 357
ΔH = 684 - 704 = -20 kJ/mol

O=Cc1cccc(C=O)c1 + CCl (chloromethane) -> C (methane) + O=Cc1ccc(Cl)c(C=O)c1
Broken: H-C in O=Cc1cccc(C=O)c1 475, C-Cl in CCl (chloromethane) 350
Formed: H-C in C (methane) 438, C-Cl in O=Cc1ccc(Cl)c(C=O)c1 400
ΔH = 825 - 838 = -13 kJ/mol